Heats of reaction, computed (isolated molecules, 298.15 K, ±0.03 eV):

{"reaction": "C#CCC(=O)CC#N + ClCl (chlorine) -> C#CC(Cl)C(=O)CC#N + Cl (hydrogen chloride)", "delta_h_ev": -0.984}
{"reaction": "CSCC(C=O)C1CO1 + O (water) -> CSCC(C=O)C(O)CO", "delta_h_ev": -1.080}
{"reaction": "NCC1CCN(Cl)C1 + ClCl (chlorine) -> NC(Cl)C1CCN(Cl)C1 + Cl (hydrogen chloride)", "delta_h_ev": -1.570}
{"reaction": "CC(C)c1c[nH]cn1 + C (methane) -> CC (ethane) + CCc1c[nH]cn1", "delta_h_ev": 0.183}